**Isomers (calculated, isolated molecules, 298.15 K, ±0.9 kJ/mol)**

C4H5ClO2

isomer: relative enthalpy (kJ/mol)
O=C[C@@H](O)/C=C\Cl: 0.0
O=C[C@@H](O)/C=C/Cl: 2.5

C9H10N4O

CC/C(=C\c1cocn1)c1c[nH]nn1: 0.0
CC/C(=C/c1cocn1)c1c[nH]nn1: 7.4